Bond dissociation enthalpies, calculated (isolated molecules, 298.15 K, machine-learned potential, ±0.02 eV):

OCc1ccc(F)nc1:

bond: radicals formed | bond dissociation enthalpy (eV)
- C-F: OCc1cc[c]nc1 + fluorine atom, [F] | 5.480
- C-H: OCc1c[c]c(F)nc1 + hydrogen atom, [H] | 4.981
- C-H: OCc1[c]cc(F)nc1 + hydrogen atom, [H] | 4.925
- C-H: OCc1[c]nc(F)cc1 + hydrogen atom, [H] | 4.712
- O-H: [O]Cc1ccc(F)nc1 + hydrogen atom, [H] | 4.581
- C-C: [CH2]O + Fc1cc[c]cn1 | 4.380
- C-H: O[CH]c1ccc(F)nc1 + hydrogen atom, [H] | 3.636
- C-O: hydroxyl radical, [OH] + [CH2]c1ccc(F)nc1 | 3.553

OCc1ccc(O)cn1:

- C-H: OCc1c[c]c(O)cn1 + hydrogen atom, [H] | 4.914
- C-H: OCc1[c]cc(O)cn1 + hydrogen atom, [H] | 4.903
- C-O: OCc1cc[c]cn1 + hydroxyl radical, [OH] | 4.836
- C-H: OCc1ccc(O)[c]n1 + hydrogen atom, [H] | 4.666
- O-H: [O]Cc1ccc(O)cn1 + hydrogen atom, [H] | 4.604
- C-C: [CH2]O + Oc1cc[c]nc1 | 4.265
- O-H: [O]c1ccc(CO)nc1 + hydrogen atom, [H] | 3.804
- C-O: hydroxyl radical, [OH] + [CH2]c1ccc(O)cn1 | 3.642
- C-H: O[CH]c1ccc(O)cn1 + hydrogen atom, [H] | 3.473

OCc1ccc(O)nc1:

- C-O: OCc1cc[c]nc1 + hydroxyl radical, [OH] | 4.994
- C-H: OCc1c[c]c(O)nc1 + hydrogen atom, [H] | 4.973
- C-H: OCc1[c]cc(O)nc1 + hydrogen atom, [H] | 4.907
- C-H: OCc1[c]nc(O)cc1 + hydrogen atom, [H] | 4.706
- O-H: [O]Cc1ccc(O)nc1 + hydrogen atom, [H] | 4.584
- C-C: [CH2]O + Oc1cc[c]cn1 | 4.386
- O-H: [O]c1ccc(CO)cn1 + hydrogen atom, [H] | 4.173
- C-H: O[CH]c1ccc(O)nc1 + hydrogen atom, [H] | 3.654
- C-O: hydroxyl radical, [OH] + [CH2]c1ccc(O)nc1 | 3.544

Oc1ccc(Br)cn1:

- C-O: hydroxyl radical, [OH] + Brc1cc[c]nc1 | 4.997
- C-H: Oc1[c]cc(Br)cn1 + hydrogen atom, [H] | 4.979
- C-H: Oc1c[c]c(Br)cn1 + hydrogen atom, [H] | 4.940
- C-H: Oc1ccc(Br)[c]n1 + hydrogen atom, [H] | 4.762
- O-H: [O]c1ccc(Br)cn1 + hydrogen atom, [H] | 4.153
- C-Br: Oc1cc[c]cn1 + bromine atom, [Br] | 3.585

Oc1ccc(Br)nc1:

- C-H: Oc1c[c]c(Br)nc1 + hydrogen atom, [H] | 4.942
- C-H: Oc1[c]cc(Br)nc1 + hydrogen atom, [H] | 4.900
- C-O: hydroxyl radical, [OH] + Brc1cc[c]cn1 | 4.818
- C-H: Oc1[c]nc(Br)cc1 + hydrogen atom, [H] | 4.633
- O-H: [O]c1ccc(Br)nc1 + hydrogen atom, [H] | 3.790
- C-Br: Oc1cc[c]nc1 + bromine atom, [Br] | 3.365

Oc1ccc(C2CC2)nc1:

- C-H: Oc1[c]cc(C2CC2)nc1 + hydrogen atom, [H] | 4.946
- C-H: Oc1c[c]c(C2CC2)nc1 + hydrogen atom, [H] | 4.834
- C-C: Oc1cc[c]nc1 + [CH]1CC1 | 4.754
- C-O: hydroxyl radical, [OH] + [c]1ccc(C2CC2)nc1 | 4.747
- C-H: Oc1ccc(C2[CH]C2)nc1 + hydrogen atom, [H] | 4.720
- C-H: Oc1[c]nc(C2CC2)cc1 + hydrogen atom, [H] | 4.596
- C-H: Oc1ccc([C]2CC2)nc1 + hydrogen atom, [H] | 4.318
- O-H: [O]c1ccc(C2CC2)nc1 + hydrogen atom, [H] | 3.631

Oc1ccc(Cc2ccccc2)cn1:

- C-O: hydroxyl radical, [OH] + [c]1ccc(Cc2ccccc2)cn1 | 4.980
- C-H: Oc1[c]cc(Cc2ccccc2)cn1 + hydrogen atom, [H] | 4.966
- C-H: Oc1ccc(Cc2cc[c]cc2)cn1 + hydrogen atom, [H] | 4.899
- C-H: Oc1c[c]c(Cc2ccccc2)cn1 + hydrogen atom, [H] | 4.892
- C-H: Oc1ccc(Cc2[c]cccc2)cn1 + hydrogen atom, [H] | 4.883
- C-H: Oc1ccc(Cc2c[c]ccc2)cn1 + hydrogen atom, [H] | 4.882
- C-H: Oc1ccc(Cc2ccccc2)[c]n1 + hydrogen atom, [H] | 4.704
- O-H: [O]c1ccc(Cc2ccccc2)cn1 + hydrogen atom, [H] | 4.140
- C-C: Oc1cc[c]cn1 + benzyl radical, [CH2]c1ccccc1 | 4.014
- C-C: [CH2]c1ccc(O)nc1 + phenyl radical, [c]1ccccc1 | 3.939
- C-H: Oc1ccc([CH]c2ccccc2)cn1 + hydrogen atom, [H] | 3.605

Oc1ccc(Cc2ccccc2)nc1:

- C-H: Oc1[c]cc(Cc2ccccc2)nc1 + hydrogen atom, [H] | 4.898
- C-H: Oc1ccc(Cc2cc[c]cc2)nc1 + hydrogen atom, [H] | 4.893
- C-H: Oc1c[c]c(Cc2ccccc2)nc1 + hydrogen atom, [H] | 4.887
- C-H: Oc1ccc(Cc2c[c]ccc2)nc1 + hydrogen atom, [H] | 4.876
- C-H: Oc1ccc(Cc2[c]cccc2)nc1 + hydrogen atom, [H] | 4.875
- C-O: hydroxyl radical, [OH] + [c]1ccc(Cc2ccccc2)nc1 | 4.823
- C-H: Oc1[c]nc(Cc2ccccc2)cc1 + hydrogen atom, [H] | 4.601
- C-C: [CH2]c1ccc(O)cn1 + phenyl radical, [c]1ccccc1 | 3.959
- C-C: Oc1cc[c]nc1 + benzyl radical, [CH2]c1ccccc1 | 3.817
- O-H: [O]c1ccc(Cc2ccccc2)nc1 + hydrogen atom, [H] | 3.769
- C-H: Oc1ccc([CH]c2ccccc2)nc1 + hydrogen atom, [H] | 3.536